Computed isomers (isolated molecules, 298.15 K):

**C8H8N6S (±0.011 eV)**

isomer: relative enthalpy (eV)
- C(=N/c1nnn[nH]1)/[C@@H]1Cc2csnc2C1: 0.065
- C(=N\c1nnn[nH]1)/[C@@H]1Cc2csnc2C1: 0.000

**C11H14ClN2P (±0.03 eV)**

- CP(C)C[C@@](N)(C#N)c1ccc(Cl)cc1: 0.037
- CP(C)[C@@](N)(C#N)Cc1ccc(Cl)cc1: 0.000

**C5H14NOPS (±0.018 eV)**

- CP(C)C[C@@H](N)[S@@](C)=O: 0.782
- CSC[C@@](N)(O)P(C)C: 0.150
- CS[C@@](N)(O)CP(C)C: 0.000